# Calculated conformers (isolated molecules, atoms numbered as in the SMILES, hydrogens last, ±0.1 kcal/mol)

## C#CC[C@@H](N=O)OC(F)(F)F

{"conformer": "1", "shape": "C2-C3-C4-N5 169°; C3-C4-N5-O6 120°; C3-C4-O7-C8 146°; C4-O7-C8-F9 52°", "relative_energy_kcal_per_mol": 0.00}
{"conformer": "2", "shape": "C2-C3-C4-N5 178°; C3-C4-N5-O6 -79°; C3-C4-O7-C8 155°; C4-O7-C8-F9 53°", "relative_energy_kcal_per_mol": 0.33}
{"conformer": "3", "shape": "C2-C3-C4-N5 -64°; C3-C4-N5-O6 123°; C3-C4-O7-C8 143°; C4-O7-C8-F9 -69°", "relative_energy_kcal_per_mol": 0.56}
{"conformer": "4", "shape": "C2-C3-C4-N5 64°; C3-C4-N5-O6 122°; C3-C4-O7-C8 142°; C4-O7-C8-F9 -67°", "relative_energy_kcal_per_mol": 0.77}

## C=C[C@@H](OC)O/C=C\CC(=O)O

{"conformer": "1", "shape": "C1-C2-C3-O4 7°; C2-C3-O4-C5 -172°; C2-C3-O6-C7 -64°; C3-O6-C7-C8 -157°; C7-C8-C9-C10 105°", "relative_energy_kcal_per_mol": 0.00}
{"conformer": "2", "shape": "C1-C2-C3-O4 -128°; C2-C3-O4-C5 -171°; C2-C3-O6-C7 89°; C3-O6-C7-C8 -170°; C7-C8-C9-C10 88°", "relative_energy_kcal_per_mol": 1.51}
{"conformer": "3", "shape": "C1-C2-C3-O4 102°; C2-C3-O4-C5 55°; C2-C3-O6-C7 170°; C3-O6-C7-C8 -176°; C7-C8-C9-C10 147°", "relative_energy_kcal_per_mol": 1.52}
{"conformer": "4", "shape": "C1-C2-C3-O4 130°; C2-C3-O4-C5 -173°; C2-C3-O6-C7 -66°; C3-O6-C7-C8 173°; C7-C8-C9-C10 78°", "relative_energy_kcal_per_mol": 1.61}

## Oc1ncon1

{"conformer": "1", "shape": "H7-O1-C2-N3 -180°", "relative_energy_kcal_per_mol": 0.00}
{"conformer": "2", "shape": "H7-O1-C2-N3 1°", "relative_energy_kcal_per_mol": 0.19}

## acetoxycyclobutane (CC(=O)OC1CCC1)

{"conformer": "1", "shape": "C1-C2-O4-C5 -180°; C2-O4-C5-C6 76°", "relative_energy_kcal_per_mol": 0.00}
{"conformer": "2", "shape": "C1-C2-O4-C5 -180°; C2-O4-C5-C6 -80°", "relative_energy_kcal_per_mol": 1.63}
{"conformer": "3", "shape": "C1-C2-O4-C5 180°; C2-O4-C5-C6 56°", "relative_energy_kcal_per_mol": 2.37}
{"conformer": "4", "shape": "C1-C2-O4-C5 3°; C2-O4-C5-C6 80°", "relative_energy_kcal_per_mol": 6.71}

## C=C/C=N/CCO

{"conformer": "1", "shape": "C1-C2-C3-N4 -180°; C3-N4-C5-C6 -132°; N4-C5-C6-O7 -58°; C5-C6-O7-H16 46°", "relative_energy_kcal_per_mol": 0.00}
{"conformer": "2", "shape": "C1-C2-C3-N4 179°; C3-N4-C5-C6 108°; N4-C5-C6-O7 -71°; C5-C6-O7-H16 164°", "relative_energy_kcal_per_mol": 1.88}
{"conformer": "3", "shape": "C1-C2-C3-N4 -180°; C3-N4-C5-C6 110°; N4-C5-C6-O7 -67°; C5-C6-O7-H16 -68°", "relative_energy_kcal_per_mol": 2.37}
{"conformer": "4", "shape": "C1-C2-C3-N4 180°; C3-N4-C5-C6 121°; N4-C5-C6-O7 179°; C5-C6-O7-H16 -69°", "relative_energy_kcal_per_mol": 2.42}
{"conformer": "5", "shape": "C1-C2-C3-N4 180°; C3-N4-C5-C6 -179°; N4-C5-C6-O7 -180°; C5-C6-O7-H16 180°", "relative_energy_kcal_per_mol": 3.68}

## C=C/C=N\CCO

{"conformer": "1", "shape": "C1-C2-C3-N4 179°; C3-N4-C5-C6 -169°; N4-C5-C6-O7 -57°; C5-C6-O7-H16 51°; hydrogen bond O7-H···N4 2.28 Å", "relative_energy_kcal_per_mol": 0.00}
{"conformer": "2", "shape": "C1-C2-C3-N4 177°; C3-N4-C5-C6 105°; N4-C5-C6-O7 -66°; C5-C6-O7-H16 67°", "relative_energy_kcal_per_mol": 1.08}
{"conformer": "3", "shape": "C1-C2-C3-N4 180°; C3-N4-C5-C6 180°; N4-C5-C6-O7 -180°; C5-C6-O7-H16 180°", "relative_energy_kcal_per_mol": 2.54}
{"conformer": "4", "shape": "C1-C2-C3-N4 179°; C3-N4-C5-C6 176°; N4-C5-C6-O7 -179°; C5-C6-O7-H16 -71°", "relative_energy_kcal_per_mol": 2.91}